Conformers of FC/C=C/[C@H]1C[C@@H]1c1ccncc1 (calculated, gas phase, atoms numbered as in the SMILES, hydrogens last, ±0.1 kcal/mol)

conformer: shape | ΔE (kcal/mol)
1: F1-C2-C3-C4 -119°; C3-C4-C5-C6 -92°; C6-C7-C8-C9 55° | 0.00
2: F1-C2-C3-C4 121°; C3-C4-C5-C6 -86°; C6-C7-C8-C9 40° | 0.03
3: F1-C2-C3-C4 -122°; C3-C4-C5-C6 16°; C6-C7-C8-C9 62° | 0.16
4: F1-C2-C3-C4 0°; C3-C4-C5-C6 19°; C6-C7-C8-C9 68° | 0.32
5: F1-C2-C3-C4 -120°; C3-C4-C5-C6 -36°; C6-C7-C8-C9 -130° | 0.41